Isomers of C8H14O, computed (gas phase, 298.15 K, machine-learned potential, ±0.19 kcal/mol):

isomer	relative enthalpy (kcal/mol)
C/C=C/[C@@H](C=O)C(C)C	0.0
C/C=C\[C@@H](C=O)C(C)C	1.2